Calculated effects of one substituent (gas phase, 298.15 K, machine-learned potential, ±2 kJ/mol)

Addition of hydrogen cyanide to the carbonyl group with C#N

| substituent | molecule | product | reaction enthalpy (kJ/mol) |
| --- | --- | --- | --- |
| acetamido | CC(=O)NCC(=O)C(=O)O | CC(=O)NCC(O)(C#N)C(=O)O | -69 |
| ethynyl | C#CCC(=O)C(=O)O | C#CCC(O)(C#N)C(=O)O | -53 |
| 4-(trifluoromethyl)phenyl | O=C(O)C(=O)Cc1ccc(C(F)(F)F)cc1 | N#CC(O)(Cc1ccc(C(F)(F)F)cc1)C(=O)O | -52 |
| phenyl | O=C(O)C(=O)Cc1ccccc1 | N#CC(O)(Cc1ccccc1)C(=O)O | -52 |
| 4-aminophenyl | Nc1ccc(CC(=O)C(=O)O)cc1 | N#CC(O)(Cc1ccc(N)cc1)C(=O)O | -52 |
| methyl | CCC(=O)C(=O)O | CCC(O)(C#N)C(=O)O | -48 |
| H | CC(=O)C(=O)O | CC(O)(C#N)C(=O)O | -46 |
| silyl | O=C(O)C(=O)C[SiH3] | N#CC(O)(C[SiH3])C(=O)O | -37 |

Bond dissociation enthalpy

| substituent | molecule | product | bond dissociation enthalpy (kJ/mol) |
| --- | --- | --- | --- |
| 4-(trifluoromethyl)phenyl | CSC(Nc1ccc(C(F)(F)F)cc1)C(=O)O | CS[CH]Nc1ccc(C(F)(F)F)cc1 + O=[C]O | 333 |
| 2-thienyl | CSC(Nc1cccs1)C(=O)O | CS[CH]Nc1cccs1 + O=[C]O | 334 |
| dimethylamino | CSC(NN(C)C)C(=O)O | CS[CH]NN(C)C + O=[C]O | 337 |
| aminomethyl | CSC(NCN)C(=O)O | CS[CH]NCN + O=[C]O | 338 |
| cyanomethyl | CSC(NCC#N)C(=O)O | CS[CH]NCC#N + O=[C]O | 341 |
| H | CSC(N)C(=O)O | CS[CH]N + O=[C]O | 344 |